## Isomers (computed, isolated molecules, 298.15 K)

### C8H12NO2P (±2 kJ/mol)

isomer                    enthalpy above the lowest of these (kJ/mol)
CP(C)c1ccc(CC(=O)O)[nH]1  0
CC(=O)Nc1ccc(P(C)C)o1     62
CP(C)CC(=O)/C=C(\O)CC#N   75
CC(=O)Cc1cc(P(C)C)on1     184

### C12H11NS (±3 kJ/mol)

isomer                  enthalpy above the lowest of these (kJ/mol)
c1cnc2cc3c(cc2c1)SCCC3  0
c1ccc2c3c(ncc2c1)CCSC3  3
c1cc2ccc3c(c2cn1)CSCC3  14

### C11H19NOS (±3 kJ/mol)

isomer                                           enthalpy above the lowest of these (kJ/mol)
CC[C@@H]1[C@@H]2N[C@@H](C)S[C@@H]2C[C@H]1C(C)=O  0
C1CC[C@@]23CCN[C@@H]2CCO[C@H]3SC1                65
C1CC[C@@H]2CCCO[C@]23SC[C@@H]3NC1                116
C=C[C@@]12CCS[C@]1(C)CCC[C@@H]2NO                198

### C9H16O2S2 (±1 kJ/mol)

isomer                                      enthalpy above the lowest of these (kJ/mol)
C=C[C@@H](C[C@H](C=C)[S@](C)=O)[S@](C)=O    0
C=C[C@H](C[C@H](C=C)[S@@](C)=O)[S@@](C)=O   2
C=C[C@@H](C[C@H](C=C)[S@@](C)=O)[S@](C)=O   3
C=C[C@@H](C[C@H](C=C)[S@@](C)=O)[S@@](C)=O  3

### C4H5NO5 (±0.8 kJ/mol)

isomer               enthalpy above the lowest of these (kJ/mol)
O=C(O)CC(=O)O/N=C\O  0
O=C(O)CC(=O)O/N=C/O  21

### C17H21N3O2S (±1.4 kJ/mol)

isomer                                            enthalpy above the lowest of these (kJ/mol)
Oc1ncc2cc(CN[C@@H]3CCS[C@@H]4CCCO[C@@H]34)ccc2n1  0
Oc1ncc2cc(CN[C@@H]3CCS[C@H]4CCCO[C@@H]43)ccc2n1   0
Oc1ncc2cc(CN[C@@H]3CCS[C@@H]4CCCO[C@H]34)ccc2n1   11
Oc1ncc2cc(CN[C@@H]3CCS[C@H]4CCCO[C@H]43)ccc2n1    25

### C8H13ClS (±0.8 kJ/mol)

isomer                       enthalpy above the lowest of these (kJ/mol)
C=C[C@@H](Cl)C[C@H](C=C)SC   0
C=C[C@@H](Cl)C[C@@H](C=C)SC  1

### C12H18O2S (±1 kJ/mol)

isomer                                  enthalpy above the lowest of these (kJ/mol)
CC(=O)[C@]12CC[C@@]1(S[C@@H]1CCOC1)CC2  0
CC(=O)[C@]12CC[C@]1(S[C@@H]1CCOC1)CC2   218